## Computed bond dissociation enthalpy by substituent (isolated molecules, 298.15 K, ±2 kJ/mol)

{"substituent": "cyclopropyl", "molecule": "CSCOC(=O)c1cccc(C2CC2)c1", "product": "CS[CH]OC(=O)c1cccc(C2CC2)c1 + [H]", "bond_dissociation_enthalpy_kj_per_mol": 392.4}
{"substituent": "acetoxy", "molecule": "CSCOC(=O)c1cccc(OC(C)=O)c1", "product": "CS[CH]OC(=O)c1cccc(OC(C)=O)c1 + [H]", "bond_dissociation_enthalpy_kj_per_mol": 393.1}
{"substituent": "aminomethyl", "molecule": "CSCOC(=O)c1cccc(CN)c1", "product": "CS[CH]OC(=O)c1cccc(CN)c1 + [H]", "bond_dissociation_enthalpy_kj_per_mol": 394.4}
{"substituent": "vinyl", "molecule": "C=Cc1cccc(C(=O)OCSC)c1", "product": "C=Cc1cccc(C(=O)O[CH]SC)c1 + [H]", "bond_dissociation_enthalpy_kj_per_mol": 394.7}
{"substituent": "bromo", "molecule": "CSCOC(=O)c1cccc(Br)c1", "product": "CS[CH]OC(=O)c1cccc(Br)c1 + [H]", "bond_dissociation_enthalpy_kj_per_mol": 395.5}

{"substituent": "methoxy", "molecule": "COCOCc1ccco1", "product": "COC[O] + [CH2]c1ccco1", "bond_dissociation_enthalpy_kj_per_mol": 287.4}
{"substituent": "H", "molecule": "2-methoxymethylfuran (COCc1ccco1)", "product": "C[O] + [CH2]c1ccco1", "bond_dissociation_enthalpy_kj_per_mol": 287.8}
{"substituent": "phenoxy", "molecule": "c1ccc(OCOCc2ccco2)cc1", "product": "[O]COc1ccccc1 + [CH2]c1ccco1", "bond_dissociation_enthalpy_kj_per_mol": 292.0}
{"substituent": "methoxycarbonyl", "molecule": "COC(=O)COCc1ccco1", "product": "COC(=O)C[O] + [CH2]c1ccco1", "bond_dissociation_enthalpy_kj_per_mol": 297.8}
{"substituent": "nitro", "molecule": "O=[N+]([O-])COCc1ccco1", "product": "[O]C[N+](=O)[O-] + [CH2]c1ccco1", "bond_dissociation_enthalpy_kj_per_mol": 298.9}

{"substituent": "methoxy", "molecule": "COc1ccc(CC(C)=O)[nH]1", "product": "COc1c[c]c(CC(C)=O)[nH]1 + [H]", "bond_dissociation_enthalpy_kj_per_mol": 497.8}
{"substituent": "hydroxymethyl", "molecule": "CC(=O)Cc1ccc(CO)[nH]1", "product": "CC(=O)Cc1[c]cc(CO)[nH]1 + [H]", "bond_dissociation_enthalpy_kj_per_mol": 498.1}
{"substituent": "methoxycarbonyl", "molecule": "COC(=O)c1ccc(CC(C)=O)[nH]1", "product": "COC(=O)c1c[c]c(CC(C)=O)[nH]1 + [H]", "bond_dissociation_enthalpy_kj_per_mol": 499.0}
{"substituent": "carboxymethyl", "molecule": "CC(=O)Cc1ccc(CC(=O)O)[nH]1", "product": "CC(=O)Cc1[c]cc(CC(=O)O)[nH]1 + [H]", "bond_dissociation_enthalpy_kj_per_mol": 499.7}
{"substituent": "acetoxy", "molecule": "CC(=O)Cc1ccc(OC(C)=O)[nH]1", "product": "CC(=O)Cc1[c]cc(OC(C)=O)[nH]1 + [H]", "bond_dissociation_enthalpy_kj_per_mol": 500.1}